Isomers of C13H19N3OS2 (calculated, isolated molecules, 298.15 K, ±0.3 kcal/mol)

| isomer | ΔH relative to the lowest isomer listed (kcal/mol) |
| --- | --- |
| O=C(Sc1nnsn1)[C@@]12CCCCC[C@H]1CCCC2 | 0.0 |
| O=C(Sc1nnsn1)[C@@]12CCCCC[C@@H]1CCCC2 | 2.1 |